## Calculated deprotonation enthalpy by substituent (gas phase, 298.15 K, machine-learned potential, ±1.8 kJ/mol)

substituent,molecule,product,deprotonation enthalpy (kJ/mol)
carboxy,O=CCCC(=O)C(=O)O,O=CC[CH-]C(=O)C(=O)O,1389
bromo,O=CCCC(=O)Br,O=CC[CH-]C(=O)Br,1416
4-nitrophenyl,O=CCCC(=O)c1ccc([N+](=O)[O-])cc1,O=CC[CH-]C(=O)c1ccc([N+](=O)[O-])cc1,1423
4-cyanophenyl,N#Cc1ccc(C(=O)CCC=O)cc1,N#Cc1ccc(C(=O)[CH-]CC=O)cc1,1428
formyl,O=CCCC(=O)C=O,O=CC[CH-]C(=O)C=O,1433
4-(trifluoromethyl)phenyl,O=CCCC(=O)c1ccc(C(F)(F)F)cc1,O=CC[CH-]C(=O)c1ccc(C(F)(F)F)cc1,1439
acetyl,CC(=O)C(=O)CCC=O,CC(=O)C(=O)[CH-]CC=O,1443
vinyl,C=CC(=O)CCC=O,C=CC(=O)[CH-]CC=O,1471
4-methylphenyl,Cc1ccc(C(=O)CCC=O)cc1,Cc1ccc(C(=O)[CH-]CC=O)cc1,1474
phenoxy,O=CCCC(=O)Oc1ccccc1,O=CC[CH-]C(=O)Oc1ccccc1,1476
aminomethyl,NCC(=O)CCC=O,NCC(=O)[CH-]CC=O,1478
dimethylamino,CN(C)C(=O)CCC=O,CN(C)C(=O)[CH-]CC=O,1525